**Enthalpies of homolysis (computed, gas phase, 298.15 K, ±2 kJ/mol)**

NC(=O)c1c[nH]c2cc(CO)ccc12:

| bond | radicals formed | enthalpy of homolysis (kJ/mol) |
| --- | --- | --- |
| C-O | [CH2]c1ccc2c(C(N)=O)c[nH]c2c1 + [OH] (hydroxyl radical) | 339.0 |
| C-H | NC(=O)c1c[nH]c2cc([CH]O)ccc12 + [H] (hydrogen atom) | 347.3 |
| N-H | NC(=O)C1=C[N]c2cc(CO)ccc21 + [H] (hydrogen atom) | 388.6 |
| C-N | [NH2] (amino radical) + O=[C]c1c[nH]c2cc(CO)ccc12 | 403.0 |
| C-C | NC(=O)c1c[nH]c2c[c]ccc12 + [CH2]O | 417.4 |
| O-H | NC(=O)c1c[nH]c2cc(C[O])ccc12 + [H] (hydrogen atom) | 437.9 |
| N-H | [NH]C(=O)c1c[nH]c2cc(CO)ccc12 + [H] (hydrogen atom) | 454.4 |
| C-C | N[C]=O + OCc1ccc2[c]c[nH]c2c1 | 458.1 |
| C-H | NC(=O)c1c[nH]c2cc(CO)c[c]c12 + [H] (hydrogen atom) | 465.1 |
| C-H | NC(=O)c1c[nH]c2cc(CO)[c]cc12 + [H] (hydrogen atom) | 473.0 |
| C-H | NC(=O)c1c[nH]c2[c]c(CO)ccc12 + [H] (hydrogen atom) | 479.2 |
| C-H | NC(=O)c1[c][nH]c2cc(CO)ccc12 + [H] (hydrogen atom) | 495.8 |

CCCNS(=O)(=O)CC(=O)O:

| bond | radicals formed | enthalpy of homolysis (kJ/mol) |
| --- | --- | --- |
| C-S | CCCN[S](=O)=O + [CH2]C(=O)O | 284.4 |
| N-S | CCC[NH] + O=C(O)C[S](=O)=O | 325.6 |
| C-C | [CH2]C (ethyl radical) + [CH2]NS(=O)(=O)CC(=O)O | 355.3 |
| C-C | [CH3] (methyl radical) + [CH2]CNS(=O)(=O)CC(=O)O | 378.6 |
| C-N | [CH2]CC + [NH]S(=O)(=O)CC(=O)O | 387.2 |
| C-C | [CH2]S(=O)(=O)NCCC + O=[C]O | 387.6 |
| C-H | CC[CH]NS(=O)(=O)CC(=O)O + [H] (hydrogen atom) | 395.9 |
| C-H | CCCNS(=O)(=O)[CH]C(=O)O + [H] (hydrogen atom) | 412.4 |
| C-H | C[CH]CNS(=O)(=O)CC(=O)O + [H] (hydrogen atom) | 416.3 |
| C-H | [CH2]CCNS(=O)(=O)CC(=O)O + [H] (hydrogen atom) | 422.8 |
| N-H | CCC[N]S(=O)(=O)CC(=O)O + [H] (hydrogen atom) | 430.7 |
| C-O | CCCNS(=O)(=O)C[C]=O + [OH] (hydroxyl radical) | 461.0 |
| O-H | CCCNS(=O)(=O)CC([O])=O + [H] (hydrogen atom) | 467.1 |

OCC([SiH3])Cc1ccc(C(F)(F)F)cc1:

| bond | radicals formed | enthalpy of homolysis (kJ/mol) |
| --- | --- | --- |
| C-C | OC[CH][SiH3] + [CH2]c1ccc(C(F)(F)F)cc1 | 307.5 |
| C-C | [CH2]O + FC(F)(F)c1ccc(C[CH][SiH3])cc1 | 349.2 |
| C-Si | OC[CH]Cc1ccc(C(F)(F)F)cc1 + [SiH3] | 349.4 |
| C-H | OCC([SiH3])[CH]c1ccc(C(F)(F)F)cc1 + [H] (hydrogen atom) | 363.3 |
| Si-H | OCC([SiH2])Cc1ccc(C(F)(F)F)cc1 + [H] (hydrogen atom) | 387.7 |
| C-O | [OH] (hydroxyl radical) + [CH2]C([SiH3])Cc1ccc(C(F)(F)F)cc1 | 388.5 |
| C-H | O[CH]C([SiH3])Cc1ccc(C(F)(F)F)cc1 + [H] (hydrogen atom) | 393.9 |
| C-H | OC[C]([SiH3])Cc1ccc(C(F)(F)F)cc1 + [H] (hydrogen atom) | 401.0 |
| C-C | [CH2]C([SiH3])CO + FC(F)(F)c1cc[c]cc1 | 424.0 |
| O-H | [O]CC([SiH3])Cc1ccc(C(F)(F)F)cc1 + [H] (hydrogen atom) | 441.1 |
| C-C | OCC([SiH3])Cc1cc[c]cc1 + F[C](F)F | 464.8 |
| C-H | OCC([SiH3])Cc1[c]cc(C(F)(F)F)cc1 + [H] (hydrogen atom) | 473.0 |
| C-H | OCC([SiH3])Cc1c[c]c(C(F)(F)F)cc1 + [H] (hydrogen atom) | 476.4 |
| C-F | OCC([SiH3])Cc1ccc([C](F)F)cc1 + [F] (fluorine atom) | 500.2 |

Cc1cccc(C=CCO)c1:

| bond | radicals formed | enthalpy of homolysis (kJ/mol) |
| --- | --- | --- |
| C-O | [CH2]C=Cc1cccc(C)c1 + [OH] (hydroxyl radical) | 313.6 |
| C-H | Cc1cccc(C=C[CH]O)c1 + [H] (hydrogen atom) | 319.8 |
| C-H | [CH2]c1cccc(C=CCO)c1 + [H] (hydrogen atom) | 375.7 |
| C-C | [CH]=Cc1cccc(C)c1 + [CH2]O | 409.3 |
| C-C | [CH3] (methyl radical) + OCC=Cc1c[c]ccc1 | 431.9 |
| C-H | Cc1cccc([C]=CCO)c1 + [H] (hydrogen atom) | 434.7 |
| O-H | Cc1cccc(C=CC[O])c1 + [H] (hydrogen atom) | 442.3 |
| C-H | Cc1cccc(C=[C]CO)c1 + [H] (hydrogen atom) | 457.9 |
| C-H | Cc1[c]c(C=CCO)ccc1 + [H] (hydrogen atom) | 469.1 |
| C-H | Cc1c[c]cc(C=CCO)c1 + [H] (hydrogen atom) | 470.7 |
| C-H | Cc1cc[c]c(C=CCO)c1 + [H] (hydrogen atom) | 470.8 |
| C-H | Cc1[c]ccc(C=CCO)c1 + [H] (hydrogen atom) | 472.0 |
| C-C | Cc1c[c]ccc1 + [CH]=CCO | 488.2 |